Calculated heats of reaction (gas phase, 298.15 K, from a machine-learned potential, ±0.6 kcal/mol):

{"reaction": "CCCS(=O)CS(C)(=O)=O + water, O -> CCCSCS(C)(=O)=O + hydrogen peroxide, OO", "heat_of_reaction_kcal_per_mol": 49.0}
{"reaction": "ethane, CC + CCSCS(C)(=O)=O -> CCCSCS(C)(=O)=O + methane, C", "heat_of_reaction_kcal_per_mol": -2.8}
{"reaction": "CCC(Cl)SCS(C)(=O)=O + hydrogen chloride, Cl -> CCCSCS(C)(=O)=O + chlorine, ClCl", "heat_of_reaction_kcal_per_mol": 30.1}
{"reaction": "CC(Cl)CSCS(C)(=O)=O + hydrogen chloride, Cl -> CCCSCS(C)(=O)=O + chlorine, ClCl", "heat_of_reaction_kcal_per_mol": 30.7}